Computed geometry and vibrations (gas phase, Å, at the energy minimum)

CS/C=C(/C)c1cccs1, C8H10S2:

20
C8H10S2
C 3.872 -0.021 0.143
S 2.271 0.800 0.046
C 1.248 -0.572 0.384
C -0.095 -0.652 0.283
C -0.764 -1.947 0.665
C -0.989 0.406 -0.164
C -2.360 0.301 -0.283
C -2.981 1.488 -0.739
C -2.082 2.492 -0.960
S -0.482 1.998 -0.621
H 4.013 -0.473 1.122
H 4.624 0.750 -0.005
H 3.970 -0.770 -0.638
H 1.787 -1.444 0.734
H -1.477 -1.794 1.476
H -1.312 -2.367 -0.180
H -0.027 -2.677 0.991
H -2.901 -0.603 -0.049
H -4.044 1.593 -0.896
H -2.272 3.493 -1.309

Harmonic vibrations (cm^-1): 26, 42, 122, 156, 169, 202, 216, 259, 275, 328, 432, 492, 531, 551, 617, 687, 707, 741, 761, 791, 835, 840, 876, 914, 974, 990, 1016, 1063, 1069, 1087, 1101, 1229, 1257, 1350, 1363, 1387, 1416, 1470, 1478, 1488, 1491, 1503, 1548, 1636, 3032, 3050, 3094, 3130, 3142, 3153, 3161, 3216, 3231, 3252
Zero-point energy: 4.274 eV
Entropy at 298.15 K (vibrations below 60 cm^-1 counted as 60): 432.9 J/(mol K)
Rotational constants (GHz): 1.810, 0.671, 0.493

CS/C=C(\C)c1cccs1, C8H10S2:

20
C8H10S2
C -1.208 -2.100 -3.135
S -1.873 -0.755 -2.138
C -0.621 -0.663 -0.925
C -0.447 0.370 -0.080
C -1.310 1.597 -0.127
C 0.589 0.340 0.949
C 0.810 1.278 1.927
C 1.904 0.959 2.778
C 2.502 -0.217 2.435
S 1.742 -0.943 1.081
H -0.263 -1.815 -3.589
H -1.937 -2.299 -3.916
H -1.082 -2.996 -2.531
H 0.009 -1.543 -0.857
H -0.697 2.497 -0.148
H -1.954 1.654 0.752
H -1.943 1.595 -1.012
H 0.205 2.164 2.037
H 2.228 1.574 3.602
H 3.347 -0.696 2.899

Harmonic vibrations (cm^-1): 22, 39, 96, 113, 150, 168, 221, 258, 281, 324, 398, 443, 525, 589, 605, 702, 709, 743, 759, 817, 830, 842, 867, 912, 976, 978, 1002, 1059, 1068, 1078, 1102, 1236, 1268, 1349, 1364, 1381, 1420, 1478, 1480, 1489, 1492, 1498, 1561, 1646, 3034, 3050, 3099, 3130, 3141, 3150, 3154, 3216, 3229, 3254
Zero-point energy: 4.265 eV
Entropy at 298.15 K (vibrations below 60 cm^-1 counted as 60): 441.2 J/(mol K)
Rotational constants (GHz): 2.283, 0.510, 0.420

C#C/C=C(/O)CC(=C)C, C8H10O:

19
C8H10O
C 3.198 1.784 -0.455
C 2.467 0.948 -0.934
C 1.638 -0.050 -1.511
C 0.335 -0.179 -1.212
O -0.384 -1.147 -1.835
C -0.425 0.684 -0.248
C -1.191 -0.164 0.735
C -2.522 -0.263 0.672
C -0.366 -0.919 1.732
H 3.836 2.521 -0.038
H 2.074 -0.728 -2.231
H -1.236 -1.226 -1.389
H 0.281 1.336 0.266
H -1.119 1.310 -0.814
H -3.071 -0.891 1.360
H -3.092 0.305 -0.051
H 0.192 -0.226 2.363
H 0.370 -1.546 1.225
H -0.986 -1.548 2.366

Harmonic vibrations (cm^-1): 44, 66, 132, 158, 166, 183, 327, 374, 431, 439, 445, 476, 493, 556, 577, 629, 663, 724, 835, 847, 875, 927, 951, 998, 1045, 1052, 1072, 1187, 1246, 1283, 1302, 1338, 1415, 1419, 1451, 1476, 1489, 1501, 1700, 1723, 2155, 3033, 3041, 3095, 3109, 3134, 3140, 3191, 3230, 3463, 3759
Zero-point energy: 4.238 eV
Entropy at 298.15 K (vibrations below 60 cm^-1 counted as 60): 411.1 J/(mol K)
Rotational constants (GHz): 2.679, 1.016, 0.855

C#C/C=C(\O)CC(=C)C, C8H10O:

19
C8H10O
C -0.813 3.878 0.427
C -0.653 2.679 0.457
C -0.472 1.272 0.393
C -0.427 0.650 -0.800
O -0.550 1.312 -1.973
C -0.269 -0.825 -1.008
C 0.263 -1.564 0.188
C -0.531 -2.331 0.936
C 1.726 -1.397 0.475
H -0.952 4.930 0.436
H -0.383 0.695 1.301
H -0.688 2.248 -1.777
H 0.401 -0.956 -1.861
H -1.239 -1.228 -1.306
H -1.581 -2.446 0.703
H -0.148 -2.863 1.795
H 2.013 -1.920 1.384
H 2.319 -1.791 -0.352
H 1.984 -0.343 0.580

Harmonic vibrations (cm^-1): 62, 66, 102, 143, 173, 185, 335, 384, 397, 429, 444, 520, 530, 575, 616, 637, 675, 746, 776, 852, 917, 923, 944, 1003, 1041, 1050, 1072, 1167, 1212, 1292, 1324, 1354, 1416, 1427, 1453, 1475, 1490, 1505, 1692, 1710, 2145, 3031, 3035, 3079, 3094, 3130, 3143, 3220, 3232, 3461, 3727
Zero-point energy: 4.241 eV
Entropy at 298.15 K (vibrations below 60 cm^-1 counted as 60): 412.4 J/(mol K)
Rotational constants (GHz): 3.000, 0.899, 0.812

C#C/C=C(/O)CC=C, C7H8O:

16
C7H8O
C -2.699 1.666 -1.596
C -1.505 1.486 -1.547
C -0.097 1.305 -1.508
C 0.499 0.369 -0.753
O 1.851 0.245 -0.812
C -0.212 -0.605 0.142
C 0.390 -0.609 1.517
C 1.139 -1.604 1.994
H -3.748 1.824 -1.641
H 0.521 1.943 -2.125
H 2.137 -0.295 -0.067
H -0.125 -1.603 -0.295
H -1.267 -0.341 0.175
H 0.226 0.277 2.119
H 1.313 -2.501 1.414
H 1.575 -1.557 2.981

Harmonic vibrations (cm^-1): 62, 87, 140, 162, 246, 330, 430, 435, 445, 482, 539, 579, 581, 662, 680, 837, 868, 922, 952, 972, 1030, 1048, 1120, 1220, 1257, 1293, 1309, 1328, 1413, 1455, 1481, 1686, 1721, 2155, 3038, 3116, 3141, 3161, 3192, 3238, 3464, 3769
Zero-point energy: 3.474 eV
Entropy at 298.15 K (vibrations below 60 cm^-1 counted as 60): 383.5 J/(mol K)
Rotational constants (GHz): 4.018, 1.177, 0.949

C#C/C=C(\O)CC=C, C7H8O:

16
C7H8O
C -2.531 -0.289 -2.711
C -1.869 -0.248 -1.698
C -1.011 -0.187 -0.568
C 0.315 -0.025 -0.737
O 0.888 0.087 -1.957
C 1.325 0.071 0.361
C 0.806 -0.317 1.709
C 0.717 0.520 2.739
H -3.141 -0.325 -3.579
H -1.421 -0.255 0.426
H 0.189 0.044 -2.623
H 1.712 1.093 0.384
H 2.164 -0.570 0.080
H 0.494 -1.349 1.828
H 0.346 0.193 3.700
H 1.016 1.556 2.647

Harmonic vibrations (cm^-1): 66, 76, 125, 147, 224, 385, 412, 430, 452, 526, 565, 577, 620, 676, 706, 770, 908, 924, 946, 979, 1024, 1043, 1139, 1169, 1251, 1301, 1325, 1348, 1424, 1461, 1478, 1693, 1699, 2147, 3034, 3075, 3145, 3159, 3226, 3240, 3461, 3727
Zero-point energy: 3.477 eV
Entropy at 298.15 K (vibrations below 60 cm^-1 counted as 60): 384.6 J/(mol K)
Rotational constants (GHz): 4.453, 1.099, 0.912